Isomers, calculated (gas phase, 298.15 K):

**C9H20FNO3SSi (±1.1 kJ/mol)**

isomer: enthalpy above the lowest of these (kJ/mol)
CO[C@H]1N[C@H]([Si](C)(C)C)[C@@H](O[C@@H](O)F)CS1: 4.8
CO[C@H]1N[C@H]([Si](C)(C)C)[C@H](O[C@@H](O)F)CS1: 0.0
CO[C@H]1N[C@H]([Si](C)(C)C)[C@H](O[C@H](O)F)CS1: 2.0
CO[C@H]1N[C@@H]([Si](C)(C)C)[C@H](O[C@H](O)F)CS1: 6.0

**C13H13F3O2 (±3 kJ/mol)**

COc1ccc([C@H]2C[C@H]2/C=C\OC(F)(F)F)cc1: 226.6
CC[C@H]1C(=O)OC[C@@H]1c1ccc(C(F)(F)F)cc1: 0.0

**C5H7NO4 (±0.8 kJ/mol)**

COC(=O)C/C(C=O)=N/O: 14.4
COC(=O)C/C(C=O)=N\O: 0.0

**C13H19N3S (±1.1 kJ/mol)**

C(=N/c1ccc[nH]1)/[C@H]1SCCC[C@H]2CCN[C@@H]21: 0.0
C(=N/c1ccc[nH]1)/[C@H]1SCCC[C@@H]2CCN[C@@H]21: 3.0
C(=N/c1ccc[nH]1)/[C@H]1SCCC[C@H]2CCN[C@H]21: 13.6
C(=N/c1ccc[nH]1)/[C@H]1SCCC[C@@H]2CCN[C@H]21: 2.2

**C4H11BrN2O2S (±1.9 kJ/mol)**

CN(C)CNS(=O)(=O)CBr: 5.1
CN(C)CS(=O)(=O)NCBr: 0.0

**C9H7N3O2 (±3 kJ/mol)**

O=C(Oc1ccccc1)n1cncn1: 26.3
C=Cc1cc(/C=N/O)c2nonc2c1: 427.5
COC(=O)c1cnc2nccnc2c1: 0.0
O=C(Nc1nnco1)c1ccccc1: 48.0
Cc1cnnc2c(C(=O)O)cncc12: 31.8

**C16H30N4O2SSi (±1.4 kJ/mol)**

CCO/C=C\N1CCC[C@]1(Sc1nnno1)C(C)(C)C[Si](C)(C)C: 0.6
CCO/C=C/N1CCC[C@]1(Sc1nnno1)C(C)(C)C[Si](C)(C)C: 0.0

**C6H9N (±1.4 kJ/mol)**

C=CC/C=C/C=N: 8.4
C=C/C=N/CC=C: 30.2
N=C/C=C/C1CC1: 32.0
C=C/C=N/C1CC1: 44.5
C=C/C=N/C(=C)C: 0.0